Computed positions (Å), relaxed molecules. Atoms in no particular order

atom x y z
C1 1.336 1.179 -0.261
H2 1.195 -2.279 -0.493
Si3 0.258 2.508 0.511
H4 2.363 1.312 0.091
H5 1.021 -0.435 1.147
C6 -2.669 -1.203 0.027
O7 -0.733 -2.033 1.197
F8 1.550 -1.054 -2.046
H9 2.676 -1.293 -0.397
H10 -2.755 -1.395 -1.041
H11 0.982 3.795 0.489
H12 -3.224 -1.948 0.586
C13 1.625 -1.298 -0.685
C14 0.886 -0.227 0.084
H15 -0.029 2.148 1.916
C16 -1.225 -1.253 0.423
O17 -0.524 -0.291 -0.212
H18 -1.015 2.672 -0.211
H19 -3.069 -0.210 0.218
H20 1.351 1.303 -1.344

Bonds of each atom but hydrogen, with their lengths:
C1: Si3 1.877, H4 1.094, C14 1.516, H20 1.090
Si3: C1 1.877, H11 1.477, H15 1.479, H18 1.473
C6: H10 1.089, H12 1.084, C16 1.498, H19 1.087
O7: C16 1.204
F8: C13 1.385
C13: H2 1.088, F8 1.385, H9 1.090, C14 1.511
C14: C1 1.516, H5 1.092, C13 1.511, O17 1.442
C16: C6 1.498, O7 1.204, O17 1.349
O17: C14 1.442, C16 1.349

Double bond: O7=C16

C14 [C@@H]: H5, C13, C1 clockwise seen from O17

SMILES: CC(=O)O[C@@H](CF)C[SiH3]

Atoms in the order of the SMILES: C6, C16, O7, O17, C14, C13, F8, C1, Si3

---

atom x y z
O1 0.018 1.397 1.764
H2 -2.033 -1.618 -0.576
C3 1.233 -1.099 0.486
C4 -0.314 1.507 0.611
O5 -0.497 0.453 -0.212
H6 0.128 2.893 -0.934
C7 1.904 -1.081 -0.815
N8 2.416 -1.067 -1.850
H9 1.680 -0.345 1.130
H10 -0.686 -0.852 1.368
H11 -1.577 2.789 -0.526
H12 -0.562 -1.791 -1.544
C13 -0.269 -0.845 0.362
H14 -0.835 -2.846 -0.149
H15 -0.455 3.622 0.583
C16 -0.573 2.795 -0.107
C17 -0.969 -1.837 -0.535
H18 1.393 -2.072 0.948

Bonds of each atom but hydrogen, with their lengths:
O1: C4 1.205
C3: C7 1.464, H9 1.088, C13 1.528, H18 1.089
C4: O1 1.205, O5 1.350, C16 1.497
O5: C4 1.350, C13 1.437
C7: C3 1.464, N8 1.155
N8: C7 1.155
C13: C3 1.528, O5 1.437, H10 1.089, C17 1.510
C16: C4 1.497, H6 1.089, H11 1.088, H15 1.083
C17: H2 1.087, H12 1.089, C13 1.510, H14 1.089

Double bond: O1=C4
Triple bond: C7#N8

C13 [C@@H]: H10, C17, C3 clockwise seen from O5

SMILES: CC(=O)O[C@@H](C)CC#N

Atoms in the order of the SMILES: C16, C4, O1, O5, C13, C17, C3, C7, N8